Conformers (computed, gas phase, atoms numbered as in the SMILES, hydrogens last, ±0.1 kcal/mol):

COC[C@@H]1C[N@@]1N(C)C:

conformer: shape | energy above the lowest (kcal/mol)
1: C1-O2-C3-C4 -177°; O2-C3-C4-C5 157°; C5-N6-N7-C8 -89° | 0.00
2: C1-O2-C3-C4 -86°; O2-C3-C4-C5 154°; C5-N6-N7-C8 153° | 0.48
3: C1-O2-C3-C4 -179°; O2-C3-C4-C5 -87°; C5-N6-N7-C8 153° | 0.74
4: C1-O2-C3-C4 71°; O2-C3-C4-C5 -98°; C5-N6-N7-C8 -90° | 1.23
5: C1-O2-C3-C4 76°; O2-C3-C4-C5 153°; C5-N6-N7-C8 154° | 1.38

CCO[C@@H]1C[C@@H](Oc2ncc(NC)cc2OC(F)(F)F)NCN1:

1: C1-C2-O3-C4 179°; C2-O3-C4-C5 -170°; C5-C6-O7-C8 -79°; C6-O7-C8-N9 -1°; C10-C11-N12-C13 14° | 0.00
2: C1-C2-O3-C4 -81°; C2-O3-C4-C5 -96°; C5-C6-O7-C8 -171°; C6-O7-C8-N9 2°; C10-C11-N12-C13 -162°; O3 on C4 equatorial; O7 on C6 axial | 0.11
3: C1-C2-O3-C4 -170°; C2-O3-C4-C5 -74°; C5-C6-O7-C8 -164°; C6-O7-C8-N9 31°; C10-C11-N12-C13 163°; O3 on C4 axial; O7 on C6 equatorial | 2.65
4: C1-C2-O3-C4 173°; C2-O3-C4-C5 -167°; C5-C6-O7-C8 -166°; C6-O7-C8-N9 11°; C10-C11-N12-C13 15° | 2.88
5: C1-C2-O3-C4 -171°; C2-O3-C4-C5 -66°; C5-C6-O7-C8 -172°; C6-O7-C8-N9 -1°; C10-C11-N12-C13 14° | 4.13